## Tautomeric equilibria, calculated (gas phase, 298.15 K, machine-learned potential, ±1.5 kJ/mol)

tautomer A	tautomer B	ΔH (A to B) (kJ/mol)	ΔG (A to B) (kJ/mol)
CC(=O)N=CCCCN	CC(=O)NC=CCCN	-40.5	-38.8
C=C(O)NC=CCCN	CC(=O)NC=CCCN	-113.3	-110.5
CC(O)=NC=CCCN	CC(=O)NC=CCCN	-58.7	-56.5
C=C(O)N=CCCCN	CC(=O)NC=CCCN	-102.5	-108.6
NN=c1cn[nH][nH]1	NNc1cn[nH]n1	-76.8	-78.5
NNc1cnn[nH]1	NNc1cn[nH]n1	-22.3	-22.5
N=NC1=CNNN1	NNc1cn[nH]n1	-200.9	-202.5
NNc1c[nH]nn1	NNc1cn[nH]n1	-18.0	-18.2
C=NC(O)=CCF	C=NC(=O)CCF	-49.6	-52.5
OC1=CC(=S)CC=C1	Oc1cccc(S)c1	-86.3	-86.8
O=C1CC=CC(=S)C1	Oc1cccc(S)c1	-76.5	-76.7
O=C1C=C(S)C=CC1	Oc1cccc(S)c1	-65.8	-64.5
OC1=CC=CC(=S)C1	Oc1cccc(S)c1	-92.7	-93.2
CCOC(O)C(=O)OC	CCOC(=O)C(O)OC	0.4	0.9
CCOC(O)=C(O)OC	CCOC(=O)C(O)OC	-130.8	-127.1
C#CCC=CC=C(N)O	C#CCC=CCC(N)=O	-77.3	-78.1
C#CCC=CCC(=N)O	C#CCC=CCC(N)=O	-46.3	-48.3
COC(O)=CC(C)SC	COC(=O)CC(C)SC	-96.6	-100.4
OCCOC(O)=C(O)S	O=C(OCCO)C(O)S	-104.4	-102.0
O=C(S)C(O)OCCO	O=C(OCCO)C(O)S	-32.0	-30.5
OCCOC(O)C(O)=S	O=C(OCCO)C(O)S	-47.9	-48.5
N#CCNC(=N)O	N#CCNC(N)=O	-66.2	-66.7
N#CCN=C(N)O	N#CCNC(N)=O	-50.4	-52.4
CSC1=NN=C(O)C1	CSc1cc(O)n[nH]1	-41.8	-42.7
CSc1cc(=O)[nH][nH]1	CSc1cc(O)n[nH]1	-23.6	-23.9
CSc1cc(O)[nH]n1	CSc1cc(O)n[nH]1	-8.9	-7.9
CSC1=NNC(=O)C1	CSc1cc(O)n[nH]1	12.5	13.7
C=Cc1csc(=O)[nH]1	C=Cc1csc(O)n1	32.9	34.2
O=C(O)c1coc(=O)[nH]1	O=C(O)c1coc(O)n1	48.0	49.0